Bond lengths and angles, calculated (isolated molecules, atoms numbered as in the SMILES, hydrogens last)

C1CN[C@]23OCC[C@H]2CSCC[C@H]3C1

bond: length (Å)
C1-C2: 1.520
C2-N3: 1.460
N3-C4: 1.467
C4-O5: 1.417
O5-C6: 1.429
C6-C7: 1.537
C7-C8: 1.541
C8-C9: 1.524
C9-S10: 1.805
S10-C11: 1.813
C11-C12: 1.522
C12-C13: 1.532
C13-C14: 1.533
C14-C1: 1.521
C8-C4: 1.539
C13-C4: 1.539

angle: value (degrees)
C2-C1-C14: 109.4
C1-C2-N3: 112.7
C2-N3-C4: 113.9
N3-C4-O5: 108.1
N3-C4-C8: 105.1
N3-C4-C13: 112.3
O5-C4-C8: 103.7
O5-C4-C13: 107.3
C8-C4-C13: 119.6
C4-O5-C6: 107.2
O5-C6-C7: 106.4
C6-C7-C8: 104.3
C7-C8-C9: 110.2
C7-C8-C4: 100.9

C1CN[C@]23OCC[C@@H]2CSCC[C@H]3C1

bond: length (Å)
C1-C2: 1.529
C2-N3: 1.469
N3-C4: 1.466
C4-O5: 1.419
O5-C6: 1.438
C6-C7: 1.540
C7-C8: 1.527
C8-C9: 1.510
C9-S10: 1.829
S10-C11: 1.819
C11-C12: 1.556
C12-C13: 1.520
C13-C14: 1.526
C14-C1: 1.530
C8-C4: 1.528
C13-C4: 1.529

angle: value (degrees)
C2-C1-C14: 111.7
C1-C2-N3: 114.3
C2-N3-C4: 110.6
N3-C4-O5: 107.3
N3-C4-C8: 111.6
N3-C4-C13: 110.4
O5-C4-C8: 100.7
O5-C4-C13: 110.2
C8-C4-C13: 115.9
C4-O5-C6: 106.8
O5-C6-C7: 106.8
C6-C7-C8: 101.4
C7-C8-C9: 117.5
C7-C8-C4: 101.1

C1CN[C@H]2[C@H](C1)C[C@@H]1CC[C@H]12

bond: length (Å)
C1-C2: 1.539
C2-N3: 1.470
N3-C4: 1.454
C4-C5: 1.559
C5-C6: 1.516
C5-C7: 1.552
C7-C8: 1.528
C8-C9: 1.551
C9-C10: 1.571
C10-C11: 1.550
C6-C1: 1.538
C11-C8: 1.512
C11-C4: 1.536

angle: value (degrees)
C2-C1-C6: 113.6
C1-C2-N3: 116.1
C2-N3-C4: 107.4
N3-C4-C5: 111.6
N3-C4-C11: 123.7
C5-C4-C11: 101.3
C4-C5-C6: 108.4
C4-C5-C7: 107.4
C6-C5-C7: 124.7
C5-C6-C1: 106.2
C5-C7-C8: 95.5
C7-C8-C9: 142.8
C7-C8-C11: 103.2
C9-C8-C11: 87.0

C1CN[C@H]2[C@H](C1)C[C@@H]1CC[C@@H]12

bond: length (Å)
C1-C2: 1.524
C2-N3: 1.464
N3-C4: 1.451
C4-C5: 1.525
C5-C6: 1.517
C5-C7: 1.530
C7-C8: 1.542
C8-C9: 1.552
C9-C10: 1.548
C10-C11: 1.544
C6-C1: 1.530
C11-C8: 1.559
C11-C4: 1.520

angle: value (degrees)
C2-C1-C6: 111.4
C1-C2-N3: 110.3
C2-N3-C4: 109.9
N3-C4-C5: 110.3
N3-C4-C11: 116.3
C5-C4-C11: 103.3
C4-C5-C6: 110.6
C4-C5-C7: 102.8
C6-C5-C7: 119.3
C5-C6-C1: 108.6
C5-C7-C8: 103.4
C7-C8-C9: 119.1
C7-C8-C11: 107.7
C9-C8-C11: 88.4

C1CN[C@H]2[C@H](C1)C[C@H]1CCC[C@H]12

bond: length (Å)
C1-C2: 1.524
C2-N3: 1.464
N3-C4: 1.452
C4-C5: 1.523
C5-C6: 1.516
C5-C7: 1.523
C7-C8: 1.542
C8-C9: 1.538
C9-C10: 1.526
C10-C11: 1.527
C11-C12: 1.535
C6-C1: 1.530
C12-C8: 1.568
C12-C4: 1.528

angle: value (degrees)
C2-C1-C6: 111.4
C1-C2-N3: 110.4
C2-N3-C4: 109.6
N3-C4-C5: 110.4
N3-C4-C12: 117.0
C5-C4-C12: 104.0
C4-C5-C6: 110.5
C4-C5-C7: 101.6
C6-C5-C7: 119.5
C5-C6-C1: 108.7
C5-C7-C8: 103.3
C7-C8-C9: 113.8
C7-C8-C12: 106.0
C9-C8-C12: 105.0

C1CN[C@H]2[C@H](C1)C[C@@H]1CCC[C@H]12

bond: length (Å)
C1-C2: 1.538
C2-N3: 1.470
N3-C4: 1.455
C4-C5: 1.544
C5-C6: 1.515
C5-C7: 1.537
C7-C8: 1.528
C8-C9: 1.517
C9-C10: 1.563
C10-C11: 1.563
C11-C12: 1.518
C6-C1: 1.536
C12-C8: 1.526
C12-C4: 1.538

angle: value (degrees)
C2-C1-C6: 113.2
C1-C2-N3: 115.9
C2-N3-C4: 107.8
N3-C4-C5: 112.4
N3-C4-C12: 120.8
C5-C4-C12: 103.9
C4-C5-C6: 108.6
C4-C5-C7: 104.7
C6-C5-C7: 124.4
C5-C6-C1: 106.6
C5-C7-C8: 97.7
C7-C8-C9: 130.2
C7-C8-C12: 103.4
C9-C8-C12: 101.6